Calculated conformers (isolated molecules, atoms numbered as in the SMILES, hydrogens last, from a machine-learned potential, ±0.1 kcal/mol):

**CC(C)C/N=C\c1ccc(Cl)cc1**

{"conformer": "1", "shape": "C1-C2-C4-N5 63°; C2-C4-N5-C6 -146°; N5-C6-C7-C8 143°", "relative_energy_kcal_per_mol": 0.00}
{"conformer": "2", "shape": "C1-C2-C4-N5 -174°; C2-C4-N5-C6 148°; N5-C6-C7-C8 39°", "relative_energy_kcal_per_mol": 0.28}
{"conformer": "3", "shape": "C1-C2-C4-N5 -61°; C2-C4-N5-C6 145°; N5-C6-C7-C8 -142°", "relative_energy_kcal_per_mol": 0.46}
{"conformer": "4", "shape": "C1-C2-C4-N5 -61°; C2-C4-N5-C6 144°; N5-C6-C7-C8 42°", "relative_energy_kcal_per_mol": 0.48}
{"conformer": "5", "shape": "C1-C2-C4-N5 -60°; C2-C4-N5-C6 -111°; N5-C6-C7-C8 46°", "relative_energy_kcal_per_mol": 0.62}

**C/C=N/CC#N**

{"conformer": "1", "shape": "C2-N3-C4-C5 120°", "relative_energy_kcal_per_mol": 0.00}
{"conformer": "2", "shape": "C2-N3-C4-C5 179°", "relative_energy_kcal_per_mol": 1.87}

**C/C=N\CC#N**

{"conformer": "1", "shape": "C2-N3-C4-C5 64°", "relative_energy_kcal_per_mol": 0.00}
{"conformer": "2", "shape": "C2-N3-C4-C5 -180°", "relative_energy_kcal_per_mol": 1.18}

**C/C=N/CC(C)C**

{"conformer": "1", "shape": "C2-N3-C4-C5 122°; N3-C4-C5-C6 175°", "relative_energy_kcal_per_mol": 0.00}
{"conformer": "2", "shape": "C2-N3-C4-C5 122°; N3-C4-C5-C6 -176°", "relative_energy_kcal_per_mol": 0.34}
{"conformer": "3", "shape": "C2-N3-C4-C5 -124°; N3-C4-C5-C6 -63°", "relative_energy_kcal_per_mol": 0.47}
{"conformer": "4", "shape": "C2-N3-C4-C5 -179°; N3-C4-C5-C6 62°", "relative_energy_kcal_per_mol": 2.16}

**C/C=N/CCC(C)=O**

{"conformer": "1", "shape": "C2-N3-C4-C5 117°; N3-C4-C5-C6 -71°; C4-C5-C6-C7 160°", "relative_energy_kcal_per_mol": 0.00}
{"conformer": "2", "shape": "C2-N3-C4-C5 -123°; N3-C4-C5-C6 -176°; C4-C5-C6-C7 174°", "relative_energy_kcal_per_mol": 0.97}
{"conformer": "3", "shape": "C2-N3-C4-C5 -117°; N3-C4-C5-C6 -54°; C4-C5-C6-C7 -45°", "relative_energy_kcal_per_mol": 1.37}
{"conformer": "4", "shape": "C2-N3-C4-C5 -120°; N3-C4-C5-C6 -174°; C4-C5-C6-C7 -58°", "relative_energy_kcal_per_mol": 2.88}

**C/C=N\CCC(C)=O**

{"conformer": "1", "shape": "C2-N3-C4-C5 125°; N3-C4-C5-C6 -72°; C4-C5-C6-C7 158°", "relative_energy_kcal_per_mol": 0.00}
{"conformer": "2", "shape": "C2-N3-C4-C5 175°; N3-C4-C5-C6 -64°; C4-C5-C6-C7 119°", "relative_energy_kcal_per_mol": 1.33}
{"conformer": "3", "shape": "C2-N3-C4-C5 179°; N3-C4-C5-C6 180°; C4-C5-C6-C7 -179°", "relative_energy_kcal_per_mol": 1.42}
{"conformer": "4", "shape": "C2-N3-C4-C5 110°; N3-C4-C5-C6 174°; C4-C5-C6-C7 -179°", "relative_energy_kcal_per_mol": 1.89}
{"conformer": "5", "shape": "C2-N3-C4-C5 103°; N3-C4-C5-C6 174°; C4-C5-C6-C7 -177°", "relative_energy_kcal_per_mol": 1.92}